Conformers of C[C@H]1CC[C@H](C#N)C1 (calculated, gas phase, atoms numbered as in the SMILES, hydrogens last, ±0.4 kJ/mol)

conformer	shape	ΔE (kJ/mol)
1	differs in other angles	0.00
2	differs in other angles	2.50